Calculated positions (pm), molecules relaxed and distorted. Atoms in the order of the SMILES, hydrogens last

C=C(C)[C@H](C=O)CCCl

40 zJ higher:
20
positions
C 132.2 -110.3 136.9
C 41.7 -17.2 96.5
C -76.0 18.4 178.4
C 58.9 47.4 -40.4
C 89.6 194.7 -17.6
O 10.4 283.1 -51.1
C -63.1 29.6 -132.2
C -91.5 -116.3 -159.0
Cl 43.7 -194.2 -245.2
H 215.6 -140.0 67.7
H 119.9 -161.2 231.7
H -84.3 123.5 192.5
H -76.2 -32.5 272.5
H -171.4 -12.0 128.1
H 151.2 7.7 -87.6
H 175.7 217.3 42.1
H -148.0 74.5 -87.0
H -39.1 80.1 -230.5
H -108.2 -172.8 -68.6
H -179.7 -129.2 -223.3

Relaxed:
20
positions
C 131.8 -109.8 135.6
C 42.0 -20.4 93.8
C -77.6 17.4 176.2
C 57.8 48.2 -40.3
C 86.2 194.8 -15.6
O 15.9 285.5 -52.9
C -61.4 29.6 -133.2
C -92.8 -115.9 -160.4
Cl 42.1 -197.1 -245.9
H 216.4 -137.2 74.0
H 122.0 -158.6 231.6
H -83.7 125.5 190.1
H -73.5 -30.0 274.0
H -170.4 -13.1 127.5
H 147.7 7.3 -87.4
H 178.0 214.7 42.7
H -150.1 76.2 -89.6
H -42.3 81.4 -227.1
H -108.3 -172.0 -68.7
H -179.8 -126.4 -224.5

S=C(Cc1ccco1)OCCCl

Relaxed:
21
positions
S 205.8 -94.5 -219.8
C 106.1 -5.3 -127.1
C 150.9 107.2 -36.5
C 107.2 87.4 104.0
C 20.9 153.5 185.1
C 20.6 82.7 309.8
C 106.4 -20.8 294.0
O 160.4 -19.8 169.2
O -26.0 -18.7 -119.8
C -88.0 -120.1 -198.8
C -235.4 -114.4 -170.4
Cl -308.1 36.5 -230.9
H 106.2 199.6 -73.4
H 259.0 115.4 -43.4
H -35.6 241.2 159.1
H -35.5 106.1 398.5
H 139.3 -100.0 358.7
H -47.5 -217.4 -170.2
H -66.0 -102.8 -304.1
H -254.8 -119.0 -63.7
H -285.7 -196.6 -220.5

473 zJ higher:
21
positions
S 202.1 -92.5 -215.2
C 103.1 -8.8 -117.7
C 148.8 98.5 -28.2
C 100.6 91.0 109.9
C 14.9 159.9 184.9
C 28.4 83.4 319.4
C 113.6 -28.5 290.5
O 154.0 -20.2 169.8
O -25.8 -18.2 -125.8
C -97.0 -127.9 -206.0
C -233.6 -108.1 -162.7
Cl -308.6 40.3 -223.9
H 111.0 201.6 -83.0
H 257.6 122.8 -52.4
H -27.2 240.7 167.4
H -40.2 102.1 392.2
H 150.5 -94.4 373.2
H -40.8 -217.9 -173.1
H -75.2 -106.7 -300.4
H -242.9 -113.4 -54.3
H -275.3 -202.3 -220.2

CC(C)(C)C[C@](N)(C#N)CCO

Relaxed:
30
positions
C 228.6 -114.5 -21.2
C 128.9 -51.1 76.0
C 207.5 37.0 173.4
C 58.8 -161.0 155.7
C 30.7 43.0 2.9
C -90.7 -11.8 -74.4
N -199.9 -41.7 19.6
C -57.6 -132.4 -154.0
N -40.2 -227.4 -217.8
C -142.2 93.6 -174.8
C -177.3 228.4 -113.4
O -286.7 223.0 -24.3
H 181.0 -182.4 -91.4
H 280.8 -37.5 -78.1
H 303.3 -171.1 34.7
H 283.5 -21.7 225.0
H 141.6 81.1 248.4
H 257.7 118.1 120.4
H 132.8 -218.5 211.5
H 6.4 -231.3 90.6
H -11.4 -119.2 228.2
H -12.0 111.7 76.3
H 89.8 103.7 -66.3
H -170.9 -111.1 87.2
H -278.6 -80.8 -31.0
H -65.4 108.0 -251.0
H -230.5 53.0 -224.9
H -89.4 271.7 -64.7
H -205.8 296.1 -193.8
H -272.8 145.1 31.3

402 zJ higher:
30
positions
C 231.9 -117.6 -23.9
C 128.8 -49.3 80.6
C 198.8 36.2 168.0
C 59.9 -158.5 148.7
C 33.0 48.8 1.8
C -92.6 -12.7 -71.0
N -205.6 -42.8 18.4
C -58.8 -138.8 -155.4
N -44.1 -221.1 -217.0
C -141.9 100.4 -174.3
C -179.6 234.3 -112.9
O -287.5 221.7 -29.4
H 178.0 -184.2 -93.2
H 281.5 -40.1 -75.0
H 298.9 -172.7 41.4
H 281.1 -25.0 219.3
H 142.8 83.7 245.2
H 264.9 117.5 119.5
H 132.3 -219.3 210.7
H 7.8 -233.1 86.0
H -15.4 -121.2 229.6
H -13.5 106.8 75.2
H 89.4 103.3 -68.3
H -169.6 -108.6 80.3
H -275.6 -81.8 -33.2
H -64.8 107.9 -254.2
H -229.7 62.7 -222.5
H -84.6 269.8 -68.7
H -212.9 300.2 -191.1
H -275.4 147.2 37.1